Relaxed molecules: computed positions (Å); atoms in no particular order

atom,x (Å),y (Å),z (Å)
H1,0.39,1.04,-0.73
H2,0.75,-2.39,-2.04
C3,-1.89,-0.05,0.51
F4,2.95,1.02,-0.41
S5,-0.47,0.39,1.43
C6,0.60,-1.37,-1.70
F7,1.87,2.23,1.00
H8,1.40,-1.71,0.22
C9,0.75,0.38,0.06
F10,2.56,0.27,1.57
H11,-3.24,1.19,1.56
H12,-3.97,0.07,0.28
H13,0.16,-0.67,-2.39
C14,0.96,-1.00,-0.47
H15,-1.75,-0.81,-0.25
C16,2.04,0.98,0.57
C17,-3.10,0.44,0.80

Bonds of each atom but hydrogen, with their lengths:
C3: S5 1.75, H15 1.08, C17 1.34
F4: C16 1.34
S5: C3 1.75, C9 1.83
C6: H2 1.09, H13 1.08, C14 1.33
F7: C16 1.33
C9: H1 1.09, S5 1.83, C14 1.49, C16 1.51
F10: C16 1.33
C14: C6 1.33, H8 1.08, C9 1.49
C16: F4 1.34, F7 1.33, C9 1.51, F10 1.33
C17: C3 1.34, H11 1.08, H12 1.08

Double bonds: C3=C17, C6=C14

SMILES: C=CS[C@H](C=C)C(F)(F)F

Atoms in the order of the SMILES: C17, C3, S5, C9, C14, C6, C16, F4, F7, F10

---

atom,x (Å),y (Å),z (Å)
H1,2.59,1.16,2.05
O2,0.77,-2.69,-0.49
C3,0.33,0.00,1.01
C4,-0.71,2.63,-1.36
C5,-0.70,-1.11,1.01
H6,-1.70,-2.60,-2.49
H7,-0.30,3.49,-0.83
O8,-0.25,1.18,0.41
O9,-1.10,-1.45,-0.32
C10,-0.63,-2.38,-2.42
C11,-0.22,-2.22,-0.99
H12,-1.61,-0.77,1.50
O13,0.64,0.66,-1.60
H14,-0.57,2.75,-2.43
H15,-0.15,0.70,2.97
H16,1.20,-0.30,0.41
H17,-1.77,2.58,-1.12
H18,-0.30,-1.98,1.52
H19,1.40,2.26,2.04
H20,1.13,-0.51,2.91
H21,-0.45,-1.43,-2.93
H22,-0.05,-3.17,-2.89
N23,1.74,1.44,2.51
C24,0.74,0.38,2.42
C25,-0.03,1.38,-0.90

Bonds of each atom but hydrogen, with their lengths:
O2: C11 1.20
C3: C5 1.51, O8 1.45, H16 1.10, C24 1.52
C4: H7 1.09, H14 1.09, H17 1.09, C25 1.50
C5: C3 1.51, O9 1.43, H12 1.09, H18 1.08
O8: C3 1.45, C25 1.34
O9: C5 1.43, C11 1.35
C10: H6 1.09, C11 1.50, H21 1.09, H22 1.09
C11: O2 1.20, O9 1.35, C10 1.50
O13: C25 1.21
N23: H1 1.01, H19 1.00, C24 1.46
C24: C3 1.52, H15 1.09, H20 1.09, N23 1.46
C25: C4 1.50, O8 1.34, O13 1.21

Double bonds: O2=C11, O13=C25

SMILES: CC(=O)OC[C@H](CN)OC(C)=O

Atoms in the order of the SMILES: C10, C11, O2, O9, C5, C3, C24, N23, O8, C25, C4, O13